**Calculated reaction enthalpies from bond strengths (gas phase, 298.15 K, bond dissociation enthalpies in kJ/mol, machine-learned potential, ±2 kJ/mol)**

O=C(O)C1CCC(F)C1 + ammonia, N -> hydroxylamine, NO + O=CC1CCC(F)C1; broken O-C in O=C(O)C1CCC(F)C1 457.5, N-H in ammonia, N 448.6; formed O-N in hydroxylamine, NO 265.9, C-H in O=CC1CCC(F)C1 375.2; ΔH 906.1 - 641.1 = 265.0 kJ/mol